Computed tautomeric equilibria (isolated molecules, 298.15 K, from a machine-learned potential, ±1 kcal/mol):

{"tautomer_a": "O=C(NC1CCCSC1)c1ccccc1OCC1CCCCCC1", "tautomer_b": "OC(=NC1CCCSC1)c1ccccc1OCC1CCCCCC1", "delta_h_a_to_b_kcal_per_mol": 20.4, "delta_g_a_to_b_kcal_per_mol": 20.3}